Calculated tautomers (isolated molecules, 298.15 K, ±0.5 kcal/mol):

| tautomer A | tautomer B | ΔH (A to B) (kcal/mol) | ΔG (A to B) (kcal/mol) |
| --- | --- | --- | --- |
| NCC(=O)C=CCO | N=CC(O)C=CCO | 9.6 | 10.6 |
| NCC(=O)C=CCO | NC=C(O)C=CCO | 4.5 | 5.2 |
| Cc1cccc(NC(=O)CC(C)(C)C)c1 | Cc1cccc(N=C(O)CC(C)(C)C)c1 | 11.2 | 11.0 |
| Cc1cccc(NC(=O)CC(C)(C)C)c1 | Cc1cccc(NC(O)=CC(C)(C)C)c1 | 25.1 | 24.9 |
| CC(C)CC(=O)C=CCc1ccccc1 | CC(C)CC(O)=CC=Cc1ccccc1 | 4.9 | 5.0 |
| CC(C)CC(=O)C=CCc1ccccc1 | CC(C)CC(=O)CC=Cc1ccccc1 | -0.6 | -0.6 |
| CC(C)CC(=O)C=CCc1ccccc1 | CC(C)C=C(O)CC=Cc1ccccc1 | 10.0 | 9.8 |
| CC(C)CC(=O)C=CCc1ccccc1 | CC(C)C=C(O)C=CCc1ccccc1 | 9.5 | 9.3 |
| COC(=O)C1CCCCC1C | COC(O)=C1CCCCC1C | 29.8 | 29.2 |
| CN(C)C(O)C(=O)OCS | CN(C)C(O)=C(O)OCS | 22.6 | 22.1 |
| CN(C)C(O)C(=O)OCS | CN(C)C(=O)C(O)OCS | -5.5 | -5.4 |
| CC(C)C1CCN(Br)C(=O)C1 | CC(C)C1C=C(O)N(Br)CC1 | 19.8 | 20.0 |
| ONc1ncncn1 | ON=c1ncnc[nH]1 | 6.0 | 5.9 |
| ONc1ncncn1 | ON=c1nc[nH]cn1 | 11.4 | 11.1 |
| Cc1nc(C=NO)co1 | Cc1nc(CN=O)co1 | 19.6 | 18.5 |
| Cc1nc(C=NO)co1 | C=C1NC(CN=O)=CO1 | 44.7 | 44.1 |
| Cc1nc(C=NO)co1 | C=C1NC(C=NO)=CO1 | 24.9 | 24.8 |
| COCNC(=O)OCCN | COCN=C(O)OCCN | 17.6 | 18.2 |
| CC(=O)OOCCc1ccccc1 | C=C(O)OOCCc1ccccc1 | 23.6 | 23.8 |
| CC(=O)CC(O)C(O)C=O | CC(O)=CC(=O)C(O)CO | -1.4 | -0.9 |
| CC(=O)CC(O)C(O)C=O | CC(O)=CC(O)C(O)=CO | 15.9 | 16.4 |
| CC(=O)CC(O)C(O)C=O | C=C(O)CC(O)C(O)=CO | 20.4 | 20.5 |
| CC(=O)CC(O)C(O)C=O | C=C(O)C=C(O)C(O)CO | 16.7 | 17.3 |
| Oc1csc(F)n1 | O=C1CSC(F)=N1 | -3.8 | -4.1 |